Calculated geometry and vibrations of C[C@H](OS(C)(=O)=O)N(C)C, C5H13NO3S (gas phase, Å, at the energy minimum)

23
C[C@H](OS(C)(=O)=O)N(C)C
H -2.435 2.176 -0.028
H 3.520 -0.193 2.137
N -1.388 0.512 -0.705
H 0.553 0.856 -1.208
C -0.088 0.030 -0.917
H -2.123 -0.792 0.803
H -0.436 -2.028 -1.460
H -2.398 -1.322 -0.870
H -0.478 -0.875 -2.807
H -0.714 2.455 -0.332
H 2.475 -1.622 1.907
H 1.065 -1.343 -2.073
O 1.863 1.536 0.530
H 3.282 -0.865 0.497
O 0.536 -0.513 0.363
H -3.336 0.010 -0.209
C 2.826 -0.693 1.467
S 1.450 0.382 1.265
H -1.224 1.588 1.126
C -1.439 1.748 0.064
C -2.354 -0.458 -0.214
O 0.826 0.546 2.535
C 0.018 -1.132 -1.873

Frequencies (harmonic, cm-1): 33, 42, 94, 175, 178, 209, 219, 241, 255, 299, 304, 326, 334, 416, 440, 511, 515, 564, 579, 686, 789, 807, 878, 984, 989, 1002, 1062, 1077, 1114, 1128, 1166, 1194, 1207, 1266, 1339, 1365, 1372, 1397, 1409, 1448, 1450, 1466, 1468, 1482, 1491, 1499, 1506, 1517, 1518, 1536, 3001, 3004, 3064, 3071, 3094, 3102, 3131, 3140, 3144, 3147, 3158, 3176, 3184
Zero-point energy: 507.0 kJ/mol
Entropy at 298.15 K (vibrations below 60 cm^-1 counted as 60): 448.3 J/(mol K)
Rotational constants (GHz): 1.876, 0.856, 0.741